## Reaction thermochemistry (calculated, isolated molecules, 298.15 K, ±0.5 to 1 kcal/mol)

reaction                                                                                                                  reaction enthalpy (kcal/mol)  Gibbs energy of reaction (kcal/mol)
COP(OC)OCOC(F)(F)F + ClCl (chlorine) -> COP(OC)OC(Cl)OC(F)(F)F + Cl (hydrogen chloride)                                   -27.8                         -27.1
COP(OC)OCOC(F)(F)F + ClCl (chlorine) -> COP(OCCl)OCOC(F)(F)F + Cl (hydrogen chloride)                                     -28.5                         -27.2
COP(OC)OCP(C)C + ClCl (chlorine) -> COP(OCCl)OCP(C)C + Cl (hydrogen chloride)                                             -30.5                         -29.5
COP(OC)OCP(C)C + ClCl (chlorine) -> COP(OC)OCP(C)CCl + Cl (hydrogen chloride)                                             -25.9                         -25.1
COP(OC)OCSC + OO (hydrogen peroxide) -> COP(OC)OCS(C)=O + O (water)                                                       -51.6                         -49.5
COP(OC)OCSC + ClCl (chlorine) -> COP(OCCl)OCSC + Cl (hydrogen chloride)                                                   -29.7                         -28.8
COP(OC)OCSC + ClCl (chlorine) -> COP(OC)OCSCCl + Cl (hydrogen chloride)                                                   -27.4                         -26.4
COP(OC)OCc1ccc(C#N)cc1 + ClCl (chlorine) -> COP(OC)OC(Cl)c1ccc(C#N)cc1 + Cl (hydrogen chloride)                           -30.7                         -30.5
COP(OC)OCc1ccc(C#N)cc1 + ClCl (chlorine) -> COP(OC)OCc1ccc(C#N)c(Cl)c1 + Cl (hydrogen chloride)                           -26.9                         -26.7
COP(OC)OCc1ccc(C#N)cc1 + C (methane) -> COP(OC)OC (trimethyl phosphite) + Cc1ccc(C#N)cc1                                  4.7                           0.4
COP(OC)OCc1ccc(C#N)cc1 + ClCl (chlorine) -> COP(OC)OCc1ccc(C#N)cc1Cl + Cl (hydrogen chloride)                             -28.3                         -27.9
COP(OC)OCc1ccc(C(F)(F)F)cc1 + C (methane) -> COP(OC)OC (trimethyl phosphite) + Cc1ccc(C(F)(F)F)cc1                        4.8                           0.2
COP(OC)OCc1ccc(C(F)(F)F)cc1 + ClCl (chlorine) -> COP(OC)OCc1ccc(C(F)(F)F)cc1Cl + Cl (hydrogen chloride)                   -28.7                         -28.5
COP(OC)OCc1ccc(C(F)(F)F)cc1 + C (methane) -> COP(OC)OCc1ccc(C)cc1 + FC(F)F (fluoroform)                                   5.5                           2.7
COP(OC)OCc1ccc(C(F)(F)F)cc1 + O[N+](=O)[O-] (nitric acid) -> COP(OC)OCc1ccc(C(F)(F)F)c([N+](=O)[O-])c1 + O (water)        -21.9                         -20.4
COP(OC)OCc1ccc([N+](=O)[O-])cc1 + ClCl (chlorine) -> COP(OC)OC(Cl)c1ccc([N+](=O)[O-])cc1 + Cl (hydrogen chloride)         -30.7                         -30.5
COP(OC)OCc1ccc([N+](=O)[O-])cc1 + 3 [H][H] (hydrogen) -> COP(OC)OCc1ccc(N)cc1 + 2 O (water)                               -109.5                        -106.7
COP(OC)OCc1ccc([N+](=O)[O-])cc1 + ClCl (chlorine) -> COP(OC)OCc1ccc([N+](=O)[O-])c(Cl)c1 + Cl (hydrogen chloride)         -22.3                         -21.6
COP(OC)OCc1ccc([N+](=O)[O-])cc1 + O[N+](=O)[O-] (nitric acid) -> COP(OC)OCc1ccc([N+](=O)[O-])cc1[N+](=O)[O-] + O (water)  -25.4                         -23.6
COP(OC)OCc1ccco1 + ClCl (chlorine) -> COP(OC)OCc1ccc(Cl)o1 + Cl (hydrogen chloride)                                       -26.8                         -26.0
COP(OC)OCc1ccco1 + ClCl (chlorine) -> COP(OC)OCc1occc1Cl + Cl (hydrogen chloride)                                         -26.6                         -25.6
COP(OC)OCc1ccco1 + C (methane) -> COP(OC)OC (trimethyl phosphite) + Cc1ccco1 (2-methylfuran)                              3.5                           0.4
COP(OC)OCc1ccco1 + O[N+](=O)[O-] (nitric acid) -> COP(OC)OCc1occc1[N+](=O)[O-] + O (water)                                -27.3                         -25.2
C#CCOS(=O)(=O)O + ClCl (chlorine) -> C#CC(Cl)OS(=O)(=O)O + Cl (hydrogen chloride)                                         -23.9                         -23.2
C#CCOS(=O)(=O)O + [H][H] (hydrogen) -> C=CCOS(=O)(=O)O                                                                    -44.5                         -35.0
C#CCOS(=O)(=O)O + C (methane) -> C#CC (propyne) + COS(=O)(=O)O                                                            -0.9                          -2.1
C#CCOS(=O)(=O)O + C (methane) -> C#C (acetylene) + CCOS(=O)(=O)O                                                          0.7                           0.7